Relaxed molecules: computed positions (Å); atoms in no particular order

13
C5H5NO2
C 0.738 -1.128 -2.446
C -0.880 -0.023 0.559
C 0.324 0.520 0.673
H 0.540 1.119 1.547
H -1.236 -0.639 -0.249
H 2.285 -0.085 0.156
N -1.881 0.190 1.593
O -2.960 -0.360 1.408
C 1.416 0.355 -0.340
H 1.734 1.345 -0.675
C 1.052 -0.458 -1.497
O -1.604 0.884 2.560
H 0.472 -1.718 -3.287

Bonds of each atom but hydrogen, with their lengths:
C1: C11 1.203, H13 1.061
C2: C3 1.326, H5 1.077, N7 1.455
C3: C2 1.326, H4 1.081, C9 1.499
N7: C2 1.455, O8 1.225, O12 1.222
O8: N7 1.225
C9: C3 1.499, H6 1.093, H10 1.092, C11 1.460
C11: C1 1.203, C9 1.460
O12: N7 1.222

Double bonds: C2=C3, N7=O12
Triple bond: C1#C11

C3=C2 E: C9 and N7 on opposite sides

SMILES: C#CC/C=C/[N+](=O)[O-]

Atoms in the order of the SMILES: C1, C11, C9, C3, C2, N7, O12, O8


14
C5H5F3O
H -0.941 -1.022 -0.348
F 0.174 1.576 -2.831
C -0.054 -0.476 -0.031
C -0.216 0.319 1.298
H -1.212 0.309 1.737
F -1.221 1.703 -1.191
H 0.140 1.343 1.214
H 1.183 -0.827 2.842
F -1.272 0.013 -2.510
C 0.793 -0.669 1.848
C 0.990 -1.290 0.676
O 0.473 0.258 -1.148
C -0.445 0.873 -1.900
H 1.610 -2.109 0.345

Bonds of each atom but hydrogen, with their lengths:
F2: C13 1.321
C3: H1 1.089, C4 1.557, C11 1.501, O12 1.437
C4: C3 1.557, H5 1.089, H7 1.087, C10 1.515
F6: C13 1.339
F9: C13 1.340
C10: C4 1.515, H8 1.079, C11 1.341
C11: C3 1.501, C10 1.341, H14 1.079
O12: C3 1.437, C13 1.337
C13: F2 1.321, F6 1.339, F9 1.340, O12 1.337

Double bond: C10=C11

SMILES: FC(F)(F)O[C@H]1C=CC1

Atoms in the order of the SMILES: F9, C13, F2, F6, O12, C3, C11, C10, C4